# Calculated conformers (gas phase, atoms numbered as in the SMILES, hydrogens last, ±0.4 kJ/mol)

## Cc1ccc([C@@H]2N[C@@H]2CCO)cc1

conformer: shape | energy above the lowest (kJ/mol)
1: C4-C5-C6-N7 174°; N7-C8-C9-C10 74°; C8-C9-C10-O11 62°; C9-C10-O11-H26 -175° | 0.00
2: C4-C5-C6-N7 176°; N7-C8-C9-C10 -155°; C8-C9-C10-O11 -63°; C9-C10-O11-H26 178° | 0.32
3: C4-C5-C6-N7 172°; N7-C8-C9-C10 77°; C8-C9-C10-O11 61°; C9-C10-O11-H26 69° | 1.48
4: C4-C5-C6-N7 -3°; N7-C8-C9-C10 -155°; C8-C9-C10-O11 -179°; C9-C10-O11-H26 -64° | 2.33
5: C4-C5-C6-N7 178°; N7-C8-C9-C10 -152°; C8-C9-C10-O11 -61°; C9-C10-O11-H26 77° | 3.79

## Cc1ccc([C@@H]2N[C@@H]2Cl)cc1

1: C4-C5-C6-N7 -174° | 0.00
2: C4-C5-C6-N7 -32° | 5.80

## Cc1ccc([C@@H]2N[C@H]2Cl)cc1

1: C4-C5-C6-N7 -169° | 0.00
2: C4-C5-C6-N7 -56° | 9.95